# Bond dissociation enthalpies of CC(C)c1ncc(F)cc1OCC=Nc1ccc([Si](C)(C)C)nc1 (computed, gas phase, 298.15 K, machine-learned potential, ±0.8 kcal/mol)

| bond | radicals formed | bond dissociation enthalpy (kcal/mol) |
| --- | --- | --- |
| C-O | CC(C)c1ncc(F)cc1[O] + [CH2]C=Nc1ccc([Si](C)(C)C)nc1 | 50.5 |
| C-C | methyl radical, [CH3] + C[CH]c1ncc(F)cc1OCC=Nc1ccc([Si](C)(C)C)nc1 | 76.5 |
| C-H | CC(C)c1ncc(F)cc1O[CH]C=Nc1ccc([Si](C)(C)C)nc1 + hydrogen atom, [H] | 85.6 |
| C-C | [CH2]Oc1cc(F)cnc1C(C)C + [CH]=Nc1ccc([Si](C)(C)C)nc1 | 88.3 |
| C-H | C[C](C)c1ncc(F)cc1OCC=Nc1ccc([Si](C)(C)C)nc1 + hydrogen atom, [H] | 89.2 |
| C-Si | CC(C)c1ncc(F)cc1OCC=Nc1ccc([Si](C)C)nc1 + methyl radical, [CH3] | 91.8 |
| C-N | CC(C)c1ncc(F)cc1OCC=[N] + C[Si](C)(C)c1cc[c]cn1 | 92.2 |
| C-C | isopropyl radical, C[CH]C + C[Si](C)(C)c1ccc(N=CCOc2[c]ncc(F)c2)cn1 | 97.7 |
| C-Si | CC(C)c1ncc(F)cc1OCC=Nc1cc[c]nc1 + C[Si](C)C | 98.4 |
| C-H | CC(C)c1ncc(F)cc1OC[C]=Nc1ccc([Si](C)(C)C)nc1 + hydrogen atom, [H] | 98.6 |
| C-O | CC(C)c1[c]cc(F)cn1 + C[Si](C)(C)c1ccc(N=CC[O])cn1 | 101.1 |
| C-H | [CH2][Si](C)(C)c1ccc(N=CCOc2cc(F)cnc2C(C)C)cn1 + hydrogen atom, [H] | 101.2 |
| C-H | [CH2]C(C)c1ncc(F)cc1OCC=Nc1ccc([Si](C)(C)C)nc1 + hydrogen atom, [H] | 102.2 |
| C-H | CC(C)c1ncc(F)cc1OCC=Nc1[c]nc([Si](C)(C)C)cc1 + hydrogen atom, [H] | 105.4 |
| C-H | CC(C)c1n[c]c(F)cc1OCC=Nc1ccc([Si](C)(C)C)nc1 + hydrogen atom, [H] | 108.8 |
| C-H | CC(C)c1ncc(F)cc1OCC=Nc1c[c]c([Si](C)(C)C)nc1 + hydrogen atom, [H] | 112.0 |
| C-H | CC(C)c1ncc(F)cc1OCC=Nc1[c]cc([Si](C)(C)C)nc1 + hydrogen atom, [H] | 113.1 |
| C-H | CC(C)c1ncc(F)[c]c1OCC=Nc1ccc([Si](C)(C)C)nc1 + hydrogen atom, [H] | 115.0 |
| C-F | CC(C)c1nc[c]cc1OCC=Nc1ccc([Si](C)(C)C)nc1 + fluorine atom, [F] | 125.2 |